Computed conformers (gas phase, atoms numbered as in the SMILES, hydrogens last, ±0.1 kcal/mol)

**NCC/C=N\CBr**

| conformer | shape | relative energy (kcal/mol) |
| --- | --- | --- |
| 1 | H8-N1-C2-C3 170°; N1-C2-C3-C4 63°; C2-C3-C4-N5 -106°; C4-N5-C6-Br7 -81° | 0.00 |
| 2 | H8-N1-C2-C3 73°; N1-C2-C3-C4 64°; C2-C3-C4-N5 121°; C4-N5-C6-Br7 -77° | 0.89 |
| 3 | H8-N1-C2-C3 60°; N1-C2-C3-C4 66°; C2-C3-C4-N5 -113°; C4-N5-C6-Br7 -79° | 0.92 |
| 4 | H8-N1-C2-C3 -164°; N1-C2-C3-C4 -59°; C2-C3-C4-N5 -114°; C4-N5-C6-Br7 75° | 1.10 |
| 5 | H8-N1-C2-C3 -58°; N1-C2-C3-C4 -176°; C2-C3-C4-N5 -101°; C4-N5-C6-Br7 -83° | 1.54 |

**NCC/C=N/CC(F)(F)F**

| conformer | shape | relative energy (kcal/mol) |
| --- | --- | --- |
| 1 | H11-N1-C2-C3 169°; N1-C2-C3-C4 67°; C2-C3-C4-N5 0°; C4-N5-C6-C7 -124°; N5-C6-C7-F8 61° | 0.00 |
| 2 | H11-N1-C2-C3 73°; N1-C2-C3-C4 -67°; C2-C3-C4-N5 -3°; C4-N5-C6-C7 -122°; N5-C6-C7-F8 -179° | 0.01 |
| 3 | H11-N1-C2-C3 -59°; N1-C2-C3-C4 65°; C2-C3-C4-N5 -104°; C4-N5-C6-C7 -118°; N5-C6-C7-F8 178° | 1.12 |
| 4 | H11-N1-C2-C3 171°; N1-C2-C3-C4 -64°; C2-C3-C4-N5 -124°; C4-N5-C6-C7 -121°; N5-C6-C7-F8 61° | 1.47 |
| 5 | H11-N1-C2-C3 -70°; N1-C2-C3-C4 -63°; C2-C3-C4-N5 -122°; C4-N5-C6-C7 122°; N5-C6-C7-F8 60° | 1.53 |

**NCC/C=N\CC(F)(F)F**

| conformer | shape | relative energy (kcal/mol) |
| --- | --- | --- |
| 1 | H11-N1-C2-C3 -72°; N1-C2-C3-C4 63°; C2-C3-C4-N5 -103°; C4-N5-C6-C7 169°; N5-C6-C7-F8 180° | 0.00 |
| 2 | H11-N1-C2-C3 -174°; N1-C2-C3-C4 63°; C2-C3-C4-N5 180°; C4-N5-C6-C7 173°; N5-C6-C7-F8 61° | 0.94 |
| 3 | H11-N1-C2-C3 -57°; N1-C2-C3-C4 64°; C2-C3-C4-N5 -113°; C4-N5-C6-C7 -180°; N5-C6-C7-F8 -60° | 1.32 |
| 4 | H11-N1-C2-C3 174°; N1-C2-C3-C4 -175°; C2-C3-C4-N5 -102°; C4-N5-C6-C7 174°; N5-C6-C7-F8 61° | 1.75 |
| 5 | H11-N1-C2-C3 -174°; N1-C2-C3-C4 176°; C2-C3-C4-N5 122°; C4-N5-C6-C7 -96°; N5-C6-C7-F8 -57° | 1.80 |